## Calculated heats of reaction (gas phase, 298.15 K, ±2 kJ/mol)

| reaction | ΔH (kJ/mol) |
| --- | --- |
| NCCC(O)CC(N)=O + C -> CCCN + NC(=O)CCO | 41 |
| NCCC(O)CC(N)=O + ClCl -> NCC(Cl)C(O)CC(N)=O + Cl | -124 |
| NCCC(O)CC(N)=O -> NCCC=CC(N)=O + O | 58 |
| NCCC(O)CC(N)=O + O -> N + NCCC(O)CC(=O)O | 8 |
| CS(=O)C1CCN1 + ClCl -> CS(=O)C1CC(Cl)N1 + Cl | -137 |
| CS(=O)C1CCN1 + ClCl -> CS(=O)C1(Cl)CCN1 + Cl | -139 |